Bond dissociation enthalpies (calculated, gas phase, 298.15 K, machine-learned potential, ±2 kJ/mol)

Fc1ccc(CC=S)cc1

bond: radicals formed | bond dissociation enthalpy (kJ/mol)
C-C: [CH2]c1ccc(F)cc1 + [CH]=S | 304.1
C-H: Fc1ccc([CH]C=S)cc1 + [H] | 307.3
C-C: Fc1cc[c]cc1 + [CH2]C=S | 349.6
C-H: Fc1ccc(C[C]=S)cc1 + [H] | 387.0
C-H: Fc1c[c]c(CC=S)cc1 + [H] | 474.9
C-H: Fc1[c]cc(CC=S)cc1 + [H] | 482.1
C-F: [F] + S=CCc1cc[c]cc1 | 529.3

CC(C)CCC(C)CO

C-C: C[CH]CCC(C)C + [CH2]O | 353.8
C-C: C[CH]C + [CH2]CC(C)CO | 363.7
C-C: [CH2]CC(C)C + C[CH]CO | 365.3
C-C: [CH3] + C[CH]CCC(C)CO | 367.7
C-C: [CH2]C(C)C + [CH2]C(C)CO | 368.4
C-C: CC(C)CC[CH]CO + [CH3] | 370.1
C-O: [CH2]C(C)CCC(C)C + [OH] | 393.8
C-H: CC(C)CCC(C)[CH]O + [H] | 398.4
C-H: C[C](C)CCC(C)CO + [H] | 406.0
C-H: C[C](CO)CCC(C)C + [H] | 406.8
C-H: CC(C)C[CH]C(C)CO + [H] | 409.5
C-H: CC(C)[CH]CC(C)CO + [H] | 412.9
C-H: [CH2]C(CO)CCC(C)C + [H] | 424.1
C-H: [CH2]C(C)CCC(C)CO + [H] | 425.8
O-H: CC(C)CCC(C)C[O] + [H] | 436.5

CC(C)(C)c1cnccc1S

C-C: [CH3] + C[C](C)c1cnccc1S | 322.6
C-S: CC(C)(C)c1[c]ccnc1 + [SH] | 347.9
S-H: CC(C)(C)c1cnccc1[S] + [H] | 350.4
C-C: C[C](C)C + Sc1[c]cncc1 | 401.0
C-H: [CH2]C(C)(C)c1cnccc1S + [H] | 417.0
C-H: CC(C)(C)c1[c]nccc1S + [H] | 438.6
C-H: CC(C)(C)c1cn[c]cc1S + [H] | 450.0
C-H: CC(C)(C)c1cnc[c]c1S + [H] | 468.9

FC(Cl)Br

C-Br: F[CH]Cl + [Br] | 272.3
C-Cl: F[CH]Br + [Cl] | 338.3
C-H: F[C](Cl)Br + [H] | 406.5
C-F: [F] + Cl[CH]Br | 451.1

CC(=O)ONCOC(F)(F)F

N-O: CC([O])=O + [NH]COC(F)(F)F | 240.3
C-O: C[C]=O + [O]NCOC(F)(F)F | 302.1
C-N: CC(=O)O[NH] + [CH2]OC(F)(F)F | 327.5
N-H: CC(=O)O[N]COC(F)(F)F + [H] | 385.5
C-C: [CH3] + O=[C]ONCOC(F)(F)F | 402.2
C-O: [CH2]NOC(C)=O + [O]C(F)(F)F | 406.1
C-H: [CH2]C(=O)ONCOC(F)(F)F + [H] | 414.1
C-H: CC(=O)ON[CH]OC(F)(F)F + [H] | 415.0
C-O: CC(=O)ONC[O] + F[C](F)F | 434.8
C-F: CC(=O)ONCO[C](F)F + [F] | 533.7

O=P(O)(O)OC1CCCC(C(F)(F)F)C1

C-O: [O]P(=O)(O)O + FC(F)(F)C1C[CH]CCC1 | 398.2
C-H: O=P(O)(O)O[C]1CCCC(C(F)(F)F)C1 + [H] | 410.1
C-H: O=P(O)(O)OC1C[CH]CC(C(F)(F)F)C1 + [H] | 415.6
C-H: O=P(O)(O)OC1CCC[C](C(F)(F)F)C1 + [H] | 416.9
C-H: O=P(O)(O)OC1CC[CH]C(C(F)(F)F)C1 + [H] | 417.2
C-H: O=P(O)(O)OC1[CH]CCC(C(F)(F)F)C1 + [H] | 418.9
C-C: O=P(O)(O)OC1C[CH]CCC1 + F[C](F)F | 418.9
C-H: O=P(O)(O)OC1[CH]C(C(F)(F)F)CCC1 + [H] | 421.2
O-P: O=[P](O)O + [O]C1CCCC(C(F)(F)F)C1 | 477.6
O-H: [O]P(=O)(O)OC1CCCC(C(F)(F)F)C1 + [H] | 482.8
O-P: O=[P](O)OC1CCCC(C(F)(F)F)C1 + [OH] | 516.2
C-F: O=P(O)(O)OC1CCCC([C](F)F)C1 + [F] | 534.8